# Enthalpies of isomers (computed, gas phase, 298.15 K)

## C6H13NSSi (±1.7 kJ/mol)

| isomer | ΔH relative to the lowest isomer listed (kJ/mol) |
| --- | --- |
| C[Si](C)(C)[C@H](C#N)CS | 0.0 |
| C[Si](C)(C)/N=C/C=C\S | 14.8 |

## C9H12F3NO (±1 kJ/mol)

| isomer | ΔH relative to the lowest isomer listed (kJ/mol) |
| --- | --- |
| N#CC[C@@H]1CC[C@H](OC(F)(F)F)CC1 | 0.0 |
| N#CC[C@@H]1CC[C@@H](OC(F)(F)F)CC1 | 0.3 |

## C13H14ClNO4 (±1.2 kJ/mol)

| isomer | ΔH relative to the lowest isomer listed (kJ/mol) |
| --- | --- |
| C#CN1C[C@H](OC(=O)C2(Cl)CC2)[C@@](C=C)(C(=O)O)C1 | 5.6 |
| C#CN1C[C@H](OC(=O)C2(Cl)CC2)[C@](C=C)(C(=O)O)C1 | 0.0 |

## C13H10F3N3O4S (±1.4 kJ/mol)

| isomer | ΔH relative to the lowest isomer listed (kJ/mol) |
| --- | --- |
| NC(=O)c1cc(OC(=O)[C@H]2CO[C@H](C(F)(F)F)N2)c2nscc2c1 | 0.0 |
| NC(=O)c1cc(OC(=O)[C@H]2CO[C@@H](C(F)(F)F)N2)c2nscc2c1 | 8.3 |

## C4H4ClNO4 (±0.8 kJ/mol)

| isomer | ΔH relative to the lowest isomer listed (kJ/mol) |
| --- | --- |
| O=C1O[C@H]([N+](=O)[O-])C[C@H]1Cl | 0.0 |
| O=C1O[C@H]([N+](=O)[O-])C[C@@H]1Cl | 6.1 |

## C10H23N3O (±1 kJ/mol)

| isomer | ΔH relative to the lowest isomer listed (kJ/mol) |
| --- | --- |
| CC(C)[C@H]1C[C@@H](NCCO)C[C@H]1NN | 3.3 |
| CC(C)[C@H]1C[C@H](NCCO)C[C@@H]1NN | 8.2 |
| CC(C)[C@H]1C[C@@H](NCCO)C[C@@H]1NN | 0.0 |
| CC(C)[C@H]1C[C@H](NCCO)C[C@H]1NN | 3.5 |

## C13H28N2O2Si (±1.2 kJ/mol)

| isomer | ΔH relative to the lowest isomer listed (kJ/mol) |
| --- | --- |
| CC(=O)N[C@H]1CC[C@H]([Si](C)(C)C)N[C@H](CCO)C1 | 7.0 |
| CC(=O)N[C@H]1CC[C@H]([Si](C)(C)C)N[C@@H](CCO)C1 | 13.2 |
| CC(=O)N[C@H]1CC[C@@H]([Si](C)(C)C)N[C@@H](CCO)C1 | 0.0 |
| CC(=O)N[C@H]1CC[C@@H]([Si](C)(C)C)N[C@H](CCO)C1 | 1.1 |

## C16H23N3O3S2 (±1.4 kJ/mol)

| isomer | ΔH relative to the lowest isomer listed (kJ/mol) |
| --- | --- |
| C(/COC1(Cc2conn2)CCCC1)=N/[C@H]1CC[C@H]2COS[C@@H]2S1 | 17.8 |
| C(/COC1(Cc2conn2)CCCC1)=N/[C@H]1CC[C@@H]2COS[C@@H]2S1 | 5.2 |
| C(/COC1(Cc2conn2)CCCC1)=N\[C@H]1CC[C@H]2COS[C@H]2S1 | 0.0 |
| C(/COC1(Cc2conn2)CCCC1)=N/[C@H]1CC[C@H]2COS[C@H]2S1 | 12.8 |